# Calculated conformers (isolated molecules, atoms numbered as in the SMILES, hydrogens last, machine-learned potential, ±0.1 kcal/mol)

## CC(C)(C)c1cccc(Br)c1CCO

| conformer | shape | ΔE (kcal/mol) |
| --- | --- | --- |
| 1 | C1-C2-C5-C6 -124°; C9-C11-C12-C13 78°; C11-C12-C13-O14 179°; C12-C13-O14-H31 69° | 0.00 |
| 2 | C1-C2-C5-C6 -112°; C9-C11-C12-C13 -78°; C11-C12-C13-O14 179°; C12-C13-O14-H31 67° | 0.86 |
| 3 | C1-C2-C5-C6 -117°; C9-C11-C12-C13 -71°; C11-C12-C13-O14 -61°; C12-C13-O14-H31 64° | 1.06 |
| 4 | C1-C2-C5-C6 118°; C9-C11-C12-C13 -70°; C11-C12-C13-O14 -68°; C12-C13-O14-H31 168° | 2.06 |

## CCc1ncnnc1N(C)CO

| conformer | shape | ΔE (kcal/mol) |
| --- | --- | --- |
| 1 | C1-C2-C3-N4 29°; N7-C8-N9-C10 121°; C8-N9-C11-O12 72°; N9-C11-O12-H24 -70°; hydrogen bond O12-H···N7 2.17 Å | 0.00 |
| 2 | C1-C2-C3-N4 68°; N7-C8-N9-C10 -119°; C8-N9-C11-O12 -72°; N9-C11-O12-H24 70°; hydrogen bond O12-H···N7 2.16 Å | 0.21 |
| 3 | C1-C2-C3-N4 88°; N7-C8-N9-C10 116°; C8-N9-C11-O12 73°; N9-C11-O12-H24 -69°; hydrogen bond O12-H···N7 2.16 Å | 0.78 |
| 4 | C1-C2-C3-N4 -93°; N7-C8-N9-C10 -116°; C8-N9-C11-O12 -73°; N9-C11-O12-H24 69°; hydrogen bond O12-H···N7 2.16 Å | 0.80 |

## C[C@H]1COC[C@H]2SCC[C@H]2C1

| conformer | shape | ΔE (kcal/mol) |
| --- | --- | --- |
| 1 | differs in other angles | 0.00 |
| 2 | differs in other angles | 0.02 |
| 3 | differs in other angles | 2.31 |
| 4 | differs in other angles | 3.70 |

## C[C@H]1COC[C@@H]2SCC[C@@H]2C1

| conformer | shape | ΔE (kcal/mol) |
| --- | --- | --- |
| 1 | differs in other angles | 0.00 |
| 2 | differs in other angles | 0.81 |
| 3 | differs in other angles | 1.11 |
| 4 | differs in other angles | 3.01 |
| 5 | differs in other angles | 3.13 |